# Isomers (computed, gas phase, 298.15 K)

## C13H12O2 (±0.7 kcal/mol)

isomer	enthalpy above the lowest of these (kcal/mol)
O[C@@H](Oc1ccccc1)c1ccccc1	0.0
CC(=O)[C@@H](c1ccccc1)c1ccco1	10.2
C#Cc1cccc(/C=C/COC(C)=O)c1	36.5
C#CC/C=C/c1cccc(C(=O)OC)c1	39.2
C#Cc1cccc(C(=O)OCC2CC2)c1	45.7
C#CCOC(=O)c1cccc(C2CC2)c1	49.9

## C5H9NO (±0.17 kcal/mol)

isomer	enthalpy above the lowest of these (kcal/mol)
NC/C=C/[C@@H]1CO1	0.0
NC/C=C\[C@@H]1CO1	1.8